Computed positions (bohr) and forces (hartree/bohr, ±0.00018), one bond to hydrogen stretched or pressed. Atoms in the order of the SMILES, hydrogens last

molecule	bond	relaxed length (bohr)	length (bohr)	force on H, away from its neighbour (hartree/bohr)	energy above the relaxed shape (hartree)
COCSCC(F)F	C1–H10	2.050	2.256	-0.0529	0.0061
CN(C)[C@H](Cl)CC=O	C3–H14	2.055	1.809	0.1246	0.0135

**COCSCC(F)F**

16
positions, forces
C 3.204 -3.766 -0.743 0.0117 -0.0170 -0.0425
O 2.794 -1.149 -1.126 0.0006 -0.0022 -0.0020
C 2.204 0.148 1.091 -0.0003 0.0000 0.0006
S -0.921 -0.544 2.344 0.0000 -0.0003 0.0003
C -2.819 0.637 -0.225 -0.0003 0.0001 -0.0002
C -3.367 3.421 -0.009 -0.0001 0.0002 0.0002
F -1.218 4.794 -0.329 -0.0001 -0.0002 0.0000
F -4.979 4.118 -1.887 0.0000 0.0000 0.0000
H 1.502 -4.691 -0.036 0.0004 -0.0005 -0.0018
H 3.770 -4.636 -2.746 -0.0133 0.0202 0.0471
H 4.746 -4.069 0.598 0.0006 -0.0005 -0.0016
H 3.500 -0.329 2.629 0.0001 0.0000 0.0002
H 2.325 2.149 0.663 0.0002 0.0000 -0.0001
H -4.607 -0.380 -0.183 0.0003 0.0001 0.0000
H -1.880 0.250 -2.015 0.0001 0.0000 0.0000
H -4.199 3.961 1.794 0.0002 -0.0001 -0.0002

**CN(C)[C@H](Cl)CC=O**

18
positions, forces
C 3.060 -1.134 1.246 -0.0006 0.0000 0.0006
N 0.752 0.300 1.648 -0.0013 0.0000 -0.0023
C -0.257 -0.090 4.172 -0.0825 -0.0320 -0.0788
C -1.085 0.083 -0.255 0.0003 0.0000 -0.0002
Cl -2.391 -3.201 -0.557 0.0000 0.0000 -0.0001
C -0.185 0.818 -2.865 0.0000 -0.0002 0.0002
C -2.321 1.547 -4.602 -0.0011 0.0002 0.0000
O -4.439 2.021 -3.907 0.0010 -0.0002 -0.0003
H 4.404 -0.635 2.718 0.0003 -0.0001 0.0001
H 2.719 -3.175 1.313 0.0000 -0.0002 0.0000
H 3.895 -0.662 -0.570 0.0002 0.0002 -0.0002
H -0.778 -2.066 4.498 -0.0017 -0.0006 -0.0013
H -1.926 1.083 4.431 -0.0011 -0.0010 -0.0012
H 0.990 0.400 5.388 0.0863 0.0337 0.0833
H -2.754 1.157 0.260 0.0000 0.0000 0.0000
H 1.047 2.474 -2.712 0.0002 0.0002 0.0000
H 0.913 -0.680 -3.752 0.0000 0.0000 -0.0001
H -1.811 1.692 -6.619 0.0000 -0.0001 0.0002